Computed effects of one substituent (isolated molecules, 298.15 K, from a machine-learned potential, ±2 kJ/mol)

**Bond dissociation enthalpy**

substituent: molecule, product, bond dissociation enthalpy (kJ/mol)
fluoro: Cc1ccncc1F, Cc1[c]cncc1F + [H], 473.0
aminomethyl: Cc1ccncc1CN, Cc1[c]cncc1CN + [H], 472.5
mercapto: Cc1ccncc1S, Cc1[c]cncc1S + [H], 471.9
hydroxymethyl: Cc1ccncc1CO, Cc1[c]cncc1CO + [H], 473.0
dimethylamino: Cc1ccncc1N(C)C, Cc1[c]cncc1N(C)C + [H], 469.7
carbamoyl: Cc1ccncc1C(N)=O, Cc1[c]cncc1C(N)=O + [H], 474.2
ethyl: CCc1cnccc1C, CCc1cnc[c]c1C + [H], 471.9
trifluoromethyl: Cc1ccncc1C(F)(F)F, Cc1[c]cncc1C(F)(F)F + [H], 475.5
vinyl: C=Cc1cnccc1C, C=Cc1cnc[c]c1C + [H], 472.7
carboxy: Cc1ccncc1C(=O)O, Cc1[c]cncc1C(=O)O + [H], 474.6
acetoxy: CC(=O)Oc1cnccc1C, CC(=O)Oc1cnc[c]c1C + [H], 472.9
isopropyl: Cc1ccncc1C(C)C, Cc1[c]cncc1C(C)C + [H], 471.4
methoxy: COc1cnccc1C, COc1cnc[c]c1C + [H], 471.8
methoxycarbonyl: COC(=O)c1cnccc1C, COC(=O)c1cnc[c]c1C + [H], 474.3
H: Cc1ccncc1, Cc1[c]cncc1 + [H], 472.9
hydroxy: Cc1ccncc1O, Cc1[c]cncc1O + [H], 472.5
phenyl: Cc1ccncc1-c1ccccc1, Cc1[c]cncc1-c1ccccc1 + [H], 471.9
formyl: Cc1ccncc1C=O, Cc1[c]cncc1C=O + [H], 474.8
methylthio: CSc1cnccc1C, CSc1cnc[c]c1C + [H], 471.4
cyano: Cc1ccncc1C#N, Cc1[c]cncc1C#N + [H], 476.1

substituent: molecule, product, bond dissociation enthalpy (kJ/mol)
benzyl: NCOC(=O)C(N)Cc1ccccc1, NCOC(=O)[C](N)Cc1ccccc1 + [H], 332.5
hydroxy: NCOC(=O)C(N)O, NCOC(=O)[C](N)O + [H], 328.9
chloro: NCOC(=O)C(N)Cl, NCOC(=O)[C](N)Cl + [H], 354.7
methylsulfonyl: CS(=O)(=O)C(N)C(=O)OCN, CS(=O)(=O)[C](N)C(=O)OCN + [H], 343.5
formyl: NCOC(=O)C(N)C=O, NCOC(=O)[C](N)C=O + [H], 295.8
isopropyl: CC(C)C(N)C(=O)OCN, CC(C)[C](N)C(=O)OCN + [H], 339.2
trifluoromethyl: NCOC(=O)C(N)C(F)(F)F, NCOC(=O)[C](N)C(F)(F)F + [H], 351.0
acetyl: CC(=O)C(N)C(=O)OCN, CC(=O)[C](N)C(=O)OCN + [H], 297.7
acetamido: CC(=O)NC(N)C(=O)OCN, CC(=O)N[C](N)C(=O)OCN + [H], 350.5
vinyl: C=CC(N)C(=O)OCN, C=C[C](N)C(=O)OCN + [H], 297.0
bromo: NCOC(=O)C(N)Br, NCOC(=O)[C](N)Br + [H], 362.0
phenyl: NCOC(=O)C(N)c1ccccc1, NCOC(=O)[C](N)c1ccccc1 + [H], 319.2
aminomethyl: NCOC(=O)C(N)CN, NCOC(=O)[C](N)CN + [H], 341.3
methoxycarbonyl: COC(=O)C(N)C(=O)OCN, COC(=O)[C](N)C(=O)OCN + [H], 312.8
mercapto: NCOC(=O)C(N)S, NCOC(=O)[C](N)S + [H], 333.6
hydroxymethyl: NCOC(=O)C(N)CO, NCOC(=O)[C](N)CO + [H], 344.1
methoxy: COC(N)C(=O)OCN, CO[C](N)C(=O)OCN + [H], 344.4
methyl: CC(N)C(=O)OCN, C[C](N)C(=O)OCN + [H], 333.1
carbamoyl: NCOC(=O)C(N)C(N)=O, NCOC(=O)[C](N)C(N)=O + [H], 314.5
carboxy: NCOC(=O)C(N)C(=O)O, NCOC(=O)[C](N)C(=O)O + [H], 313.9

**Deprotonation enthalpy**

substituent: molecule, product, deprotonation enthalpy (kJ/mol)
acetyl: CC(=O)OC(NC(=O)c1ccccc1)C(C)=O, CC(=O)O[C-](NC(=O)c1ccccc1)C(C)=O, 1478.5
nitro: CC(=O)OC(NC(=O)c1ccccc1)[N+](=O)[O-], CC(=O)O[C-](NC(=O)c1ccccc1)[N+](=O)[O-], 1451.5
carboxy: CC(=O)OC(NC(=O)c1ccccc1)C(=O)O, CC(=O)O[C-](NC(=O)c1ccccc1)C(=O)O, 1489.3
cyano: CC(=O)OC(C#N)NC(=O)c1ccccc1, CC(=O)O[C-](C#N)NC(=O)c1ccccc1, 1507.5
methylsulfonyl: CC(=O)OC(NC(=O)c1ccccc1)S(C)(=O)=O, CC(=O)O[C-](NC(=O)c1ccccc1)S(C)(=O)=O, 1509.1
carbamoyl: CC(=O)OC(NC(=O)c1ccccc1)C(N)=O, CC(=O)O[C-](NC(=O)c1ccccc1)C(N)=O, 1524.3
methoxycarbonyl: COC(=O)C(NC(=O)c1ccccc1)OC(C)=O, COC(=O)[C-](NC(=O)c1ccccc1)OC(C)=O, 1491.4
formyl: CC(=O)OC(C=O)NC(=O)c1ccccc1, CC(=O)O[C-](C=O)NC(=O)c1ccccc1, 1464.8